# Bonds broken and formed, calculated (isolated molecules, 298.15 K, bond dissociation enthalpies in kcal/mol, from a machine-learned potential, ±0.5 kcal/mol)

Nc1ccc(C2CNC2=O)cc1 + ClCl -> Nc1ccc(C2C(=O)NC2Cl)cc1 + Cl: ΔH -32.1 kcal/mol
  broken: C-H in Nc1ccc(C2CNC2=O)cc1 98.0, Cl-Cl in ClCl 57.8
  formed: C-Cl in Nc1ccc(C2C(=O)NC2Cl)cc1 84.9, H-Cl in Cl 103.0

O=C(O)C1C(=O)NC1O + Cl -> O=C(O)Cl + O=C1CC(O)N1: ΔH 11.4 kcal/mol
  broken: C-C in O=C(O)C1C(=O)NC1O 93.5, Cl-H in Cl 103.0
  formed: C-Cl in O=C(O)Cl 84.1, C-H in O=C1CC(O)N1 101.0

O=C(O)CC1CC(=O)N1 + Cl -> O=C1CC(Cl)N1 + CC(=O)O: ΔH 7.1 kcal/mol
  broken: C-C in O=C(O)CC1CC(=O)N1 86.7, Cl-H in Cl 103.0
  formed: C-Cl in O=C1CC(Cl)N1 84.0, C-H in CC(=O)O 98.6

O=C(O)CC1NC(=O)C1c1ccco1 + S -> O=C(O)CS + O=C1NCC1c1ccco1: ΔH 11.8 kcal/mol
  broken: C-C in O=C(O)CC1NC(=O)C1c1ccco1 88.7, S-H in S 90.9
  formed: C-S in O=C(O)CS 68.7, C-H in O=C1NCC1c1ccco1 99.1